**Proton affinities (computed, isolated molecules, 298.15 K, machine-learned potential, ±0.4 kcal/mol)**

CSCNCCl:

ion formed: atom, proton affinity (kcal/mol)
CSC[NH2+]CCl: N, 208.6
C[SH+]CNCCl: S, 198.2

CN(C)c1cc(N)no1:

CN(C)c1cc(N)[nH+]o1: N, 229.4
C[NH+](C)c1cc(N)no1: N, 210.3
CN(C)c1cc([NH3+])no1: N, 207.8

ON=Cc1cn[nH]c1:

ON=Cc1c[nH][nH+]c1: N, 211.2
O[NH+]=Cc1cn[nH]c1: N, 210.2
[OH2+]N=Cc1cn[nH]c1: O, 181.2

CCC(Cl)CC#N:

CCC(Cl)CC#[NH+]: N, 188.6

COC(=N)CO:

COC(=[NH2+])CO: N, 224.2
C[OH+]C(=N)CO: O, 186.6

CC(CO)CC#N:

CC(CO)CC#[NH+]: N, 193.5
CC(C[OH2+])CC#N: O, 190.7